Heats of reaction, calculated (isolated molecules, 298.15 K, ±3 kJ/mol):

reaction: ΔH (kJ/mol); Gibbs energy of reaction (kJ/mol); log10 K
FC12CCCC1CCN2 + ClCl ⇌ FC12CCC(Cl)C1CCN2 + Cl: -132; -128; 22.5